Molecules heated until they break, 1.5 ps at each temperature, computed

| SMILES | first breaks at (K) | bonds broken | pieces |
| --- | --- | --- | --- |
| CB1NB(SC(C)(C)C(C)(C)C)NBN1C=Cc1ccccc1 | 4000 | B–C, B–H, B–N, 2 C–C, 3 C–H and C–S | C8H9B3N3S, C4H8, C2H3, 2 CH3 and 2 H |
| COSc1ccc(C2CC23CC3[SiH3])cc1 | 4000 | 3 C–C, 6 C–H, C–Si and O–S | C11H9S, H3Si, CO, H2 and 2 H |
| Oc1c(O)c(O)c2c(O)cccc2c1O | 4000 | C–O | C10H7O4 and HO |
| N#CC#COC(=O)C1CC(C(=O)OC#CC#N)CC(C(=O)OC#CC#N)C1 | 2500 | 2 C–C and 3 C–O | C7H9O, 3 C3NO and 2 CO (carbon monoxide) |